## Bond dissociation enthalpy by substituent, calculated (isolated molecules, 298.15 K, machine-learned potential, ±0.02 eV)

substituent      molecule                    product                            bond dissociation enthalpy (eV)
methoxycarbonyl  COC(=O)CC(=O)CC(O)c1ccccc1  COC(=O)CC(=O)C[CH]c1ccccc1 + [OH]  3.654
propynyl         CC#CCC(=O)CC(O)c1ccccc1     CC#CCC(=O)C[CH]c1ccccc1 + [OH]     3.688
acetyl           CC(=O)CC(=O)CC(O)c1ccccc1   CC(=O)CC(=O)C[CH]c1ccccc1 + [OH]   3.695
isopropyl        CC(C)CC(=O)CC(O)c1ccccc1    CC(C)CC(=O)C[CH]c1ccccc1 + [OH]    3.718
amino            NCC(=O)CC(O)c1ccccc1        NCC(=O)C[CH]c1ccccc1 + [OH]        3.718
H                CC(=O)CC(O)c1ccccc1         CC(=O)C[CH]c1ccccc1 + [OH]         3.719
isopropenyl      C=C(C)CC(=O)CC(O)c1ccccc1   C=C(C)CC(=O)C[CH]c1ccccc1 + [OH]   3.728
carboxymethyl    O=C(O)CCC(=O)CC(O)c1ccccc1  O=C(O)CCC(=O)C[CH]c1ccccc1 + [OH]  3.788